Isomers, computed (gas phase, 298.15 K):

C8H12N2O2 (±2 kJ/mol):

| isomer | ΔH relative to the lowest isomer listed (kJ/mol) |
| --- | --- |
| CO/C(CCC#N)=N/C[C@@H]1CO1 | 112.4 |
| CC#CC/N=C(\CC(N)=O)OC | 71.5 |
| C#CC/C(=N/CNC(C)=O)OC | 118.6 |
| CC(C)/C=N/OC(=O)CCC#N | 60.0 |
| CO/C(CCC#N)=N/CC(C)=O | 0.0 |

C11H15N7O4S (±1.4 kJ/mol):

| isomer | ΔH relative to the lowest isomer listed (kJ/mol) |
| --- | --- |
| O=C(Nc1nnc[nH]1)[C@@H]1CCC[C@H](S(=O)(=O)Cc2nnno2)C1 | 0.0 |
| O=C(Nc1nnc[nH]1)[C@@H]1CCC[C@@H](S(=O)(=O)Cc2nnno2)C1 | 3.9 |

C7H11ClO3 (±0.9 kJ/mol):

| isomer | ΔH relative to the lowest isomer listed (kJ/mol) |
| --- | --- |
| CC(=O)O[C@@H](CCl)C[C@@H]1CO1 | 0.0 |
| CC(=O)O[C@@H](CCl)C[C@H]1CO1 | 1.4 |